# Calculated enthalpies of isomers (isolated molecules, 298.15 K, ±0.3 kcal/mol)

## C10H14BF3N2O4S2

| isomer | enthalpy above the lowest of these (kcal/mol) |
| --- | --- |
| O=S(=O)(c1cscn1)[C@@H]1CN(C(F)(F)F)CCC[C@@H]1B(O)O | 0.3 |
| O=S(=O)(c1cscn1)[C@@H]1CN(C(F)(F)F)CCC[C@H]1B(O)O | 0.0 |

## C6H7BrS

| isomer | enthalpy above the lowest of these (kcal/mol) |
| --- | --- |
| BrCCc1cccs1 | 1.3 |
| C[C@@H](Br)c1cccs1 | 0.0 |
| CCc1cscc1Br | 1.8 |

## C19H26N2O

| isomer | enthalpy above the lowest of these (kcal/mol) |
| --- | --- |
| CC(=O)Nc1cccc(/C=N/[C@@H]2CCCC[C@@H]3CCC[C@@H]32)c1 | 1.3 |
| CC(=O)Nc1cccc(/C=N/[C@@H]2CCCC[C@H]3CCC[C@H]32)c1 | 0.0 |
| CC(=O)Nc1cccc(/C=N/[C@@H]2CCCC[C@H]3CCC[C@@H]32)c1 | 0.7 |
| CC(=O)Nc1cccc(/C=N\[C@@H]2CCCC[C@@H]3CCC[C@@H]32)c1 | 7.2 |

## C7H12N4O2

| isomer | enthalpy above the lowest of these (kcal/mol) |
| --- | --- |
| CO[C@@H]1C[C@@H](NN)c2ocnc2N1 | 0.0 |
| CO[C@@H]1C[C@H](NN)c2ocnc2N1 | 2.1 |